Computed tautomeric equilibria (isolated molecules, 298.15 K, ±0.4 kcal/mol)

tautomer A: tautomer B | ΔH (A to B) (kcal/mol) | ΔG (A to B) (kcal/mol)
- CC(C)(C)CNC(=O)C(N)C1CC1: CC(C)(C)CN=C(O)C(N)C1CC1 | 14.7 | 15.3
- CC(C)(C)CNC(=O)C(N)C1CC1: CC(C)(C)CNC(O)C(N)=C1CC1 | 36.4 | 35.7
- CC(C)(C)CNC(=O)C(N)C1CC1: CC(C)(C)CNC(O)C(=N)C1CC1 | 21.2 | 21.2
- CC(C)(C)CNC(=O)C(N)C1CC1: CC(C)(C)CNC(O)=C(N)C1CC1 | 26.2 | 26.2
- C=COC(=O)CC(F)F: C=COC(O)=CC(F)F | 23.4 | 23.3
- CC(=O)OC(=O)C[SiH3]: C=C(O)OC(O)=C[SiH3] | 41.6 | 41.4
- CC(=O)OC(=O)C[SiH3]: C=C(O)OC(=O)C[SiH3] | 17.8 | 18.0
- CC(=O)OC(=O)C[SiH3]: CC(=O)OC(O)=C[SiH3] | 15.3 | 14.7
- C#CC1CC(SC)C(=O)O1: C#CC1CC(SC)=C(O)O1 | 20.0 | 19.6
- NC(=O)CC=CS: NC(O)=CCC=S | 21.7 | 22.3
- NC(=O)CC=CS: N=C(O)CCC=S | 13.7 | 13.6
- NC(=O)CC=CS: N=C(O)CC=CS | 11.7 | 11.3
- NC(=O)CC=CS: NC(=O)CCC=S | 1.3 | 0.4
- CC(C)N1CC(C=O)CC1=O: CC(C)N1CC(=CO)CC1=O | 7.9 | 7.8
- CC(C)N1CC(C=O)CC1=O: CC(C)N1CC(C=O)C=C1O | 27.3 | 27.2
- CC(C)N1CC(C=O)CC1=O: CC(C)N1CC(=CO)C=C1O | 32.0 | 31.5